Electron affinities of radicals, calculated (isolated molecules, 298.15 K, ±0.5 kcal/mol):

radical: anion | electron affinity (kcal/mol)
[CH2]C(=O)CC1NC1[SiH3]: [CH2-]C(=O)CC1NC1[SiH3] | 47.8
CC(=O)[CH]C1NC1[SiH3]: CC(=O)[CH-]C1NC1[SiH3] | 49.3
CC(=O)CC1[N]C1[SiH3]: CC(=O)CC1[N-]C1[SiH3] | 38.9
CCC=Cc1cccc([NH])c1: CCC=Cc1cccc([NH-])c1 | 39.3